Electron affinities of radicals (calculated, isolated molecules, 298.15 K, ±0.02 eV)

{"radical": "[CH2]C(=O)NCC(=O)c1cccc(O)c1", "anion": "[CH2-]C(=O)NCC(=O)c1cccc(O)c1", "electron_affinity_ev": 2.192}
{"radical": "CC(=O)[N]CC(=O)c1cccc(O)c1", "anion": "CC(=O)[N-]CC(=O)c1cccc(O)c1", "electron_affinity_ev": 3.179}
{"radical": "CC(=O)N[CH]C(=O)c1cccc(O)c1", "anion": "CC(=O)N[CH-]C(=O)c1cccc(O)c1", "electron_affinity_ev": 2.135}
{"radical": "CC(=O)NCC(=O)c1cccc([O])c1", "anion": "CC(=O)NCC(=O)c1cccc([O-])c1", "electron_affinity_ev": 2.831}
{"radical": "[CH2]C(=O)Nc1nccs1", "anion": "[CH2-]C(=O)Nc1nccs1", "electron_affinity_ev": 2.229}
{"radical": "CC(=O)[N]c1nccs1", "anion": "CC(=O)[N-]c1nccs1", "electron_affinity_ev": 3.002}
{"radical": "CSC1=CC=C(c2ccccc2)[N]1", "anion": "CSc1ccc(-c2ccccc2)[n-]1", "electron_affinity_ev": 2.308}
{"radical": "N#C[CH]C(=O)CC(=O)c1ccco1", "anion": "N#C[CH-]C(=O)CC(=O)c1ccco1", "electron_affinity_ev": 3.013}
{"radical": "N#CCC(=O)[CH]C(=O)c1ccco1", "anion": "N#CCC(=O)[CH-]C(=O)c1ccco1", "electron_affinity_ev": 3.523}
{"radical": "[C]#CCC(=N)OCC(C)C", "anion": "[C-]#CCC(=N)OCC(C)C", "electron_affinity_ev": 3.288}
{"radical": "[C]#Cc1ccc2ccc(Br)nc2c1", "anion": "[C-]#Cc1ccc2ccc(Br)nc2c1", "electron_affinity_ev": 3.563}
{"radical": "[O]OCC=C[SiH3]", "anion": "[O-]OCC=C[SiH3]", "electron_affinity_ev": 1.701}